## Calculated proton affinities (isolated molecules, 298.15 K, ±0.4 kcal/mol)

### NCN1CCC(S)C1

ion formed,atom,proton affinity (kcal/mol)
NC[NH+]1CCC(S)C1,N,233.2
[NH3+]CN1CCC(S)C1,N,225.9

### NCN1CCCC1

ion formed,atom,proton affinity (kcal/mol)
NC[NH+]1CCCC1,N,233.2
[NH3+]CN1CCCC1,N,220.3

### NN1CCC(C=O)C1

ion formed,atom,proton affinity (kcal/mol)
N[NH+]1CCC(C=O)C1,N,226.8
[NH3+]N1CCC(C=O)C1,N,222.9

### NN1CCC(Cl)C1

ion formed,atom,proton affinity (kcal/mol)
N[NH+]1CCC(Cl)C1,N,222.2
[NH3+]N1CCC(Cl)C1,N,216.4